Reaction enthalpies from bond strengths (calculated, isolated molecules, 298.15 K, bond dissociation enthalpies in kcal/mol, ±0.4 kcal/mol):

CC(C)(C#N)CN + hydrogen peroxide, OO → methanol, CO + CC(O)(C#N)CN; broken C-C in CC(C)(C#N)CN 80.9, O-O in hydrogen peroxide, OO 50.1; formed C-O in methanol, CO 91.8, C-O in CC(O)(C#N)CN 89.0; ΔH 131.0 - 180.8 = -49.8 kcal/mol

neopentane, CC(C)(C)C + ammonia, N → CC(C)(C)N + methane, C; broken C-C in neopentane, CC(C)(C)C 87.6, N-H in ammonia, N 107.2; formed C-N in CC(C)(C)N 85.8, C-H in methane, C 104.7; ΔH 194.8 - 190.5 = 4.3 kcal/mol